Isomers, calculated (isolated molecules, 298.15 K):

C7H16BrOP (±1.9 kJ/mol)

| isomer | ΔH relative to the lowest isomer listed (kJ/mol) |
| --- | --- |
| CP(C)CC[C@@H](Br)CCO | 0 |
| COC[C@@H](Br)CCP(C)C | 44 |

C13H15NO3 (±3 kJ/mol)

| isomer | ΔH relative to the lowest isomer listed (kJ/mol) |
| --- | --- |
| C=C[C@@H](N/C=C\C(=O)O)c1ccc(OC)cc1 | 0 |
| C=C[C@@H](N/C=C\OC(C)=O)Oc1ccccc1 | 49 |
| C=CO[C@@H](/C=C\C(N)=O)c1ccc(OC)cc1 | 58 |

C10H8N2O4S (±3 kJ/mol)

| isomer | ΔH relative to the lowest isomer listed (kJ/mol) |
| --- | --- |
| CS(=O)(=O)c1nnc2ccccc2c1C(=O)O | 0 |
| NS(=O)(=O)c1cc2ccccc2cc1[N+](=O)[O-] | 156 |

C5H11NOS (±0.8 kJ/mol)

| isomer | ΔH relative to the lowest isomer listed (kJ/mol) |
| --- | --- |
| CC/C=N/C[S@@](C)=O | 0 |
| CC/C=N\C[S@@](C)=O | 11 |

C14H22BN3O3 (±1.3 kJ/mol)

| isomer | ΔH relative to the lowest isomer listed (kJ/mol) |
| --- | --- |
| C[C@@]1(/N=N/c2ccccc2)CCCN[C@H]1CCOB(O)O | 0 |
| C[C@@]1(/N=N/c2ccccc2)CCCN[C@@H]1CCOB(O)O | 15 |

C14H13N (±1 kJ/mol)

| isomer | ΔH relative to the lowest isomer listed (kJ/mol) |
| --- | --- |
| C=C(/C=C/c1ccc(C#N)cc1)C1CC1 | 0 |
| C=C(/C=C\c1ccc(C#N)cc1)C1CC1 | 21 |